# Conformers of C[Si](C)(C)[C@@H](NCc1cncs1)C(=O)N(/C=N\O)c1nnn[nH]1, computed (gas phase, atoms numbered as in the SMILES, hydrogens last, from a machine-learned potential, ±0.004 eV)

conformer: shape, energy above the lowest (eV)
1: C1-Si2-C5-N6 -28°; Si2-C5-N6-C7 -140°; C5-N6-C7-C8 -71°; N6-C7-C8-C9 96°; Si2-C5-C13-O14 81°; hydrogen bond N23-H···O14 2.06 Å, 0.000
2: C1-Si2-C5-N6 85°; Si2-C5-N6-C7 -170°; C5-N6-C7-C8 -169°; N6-C7-C8-C9 -103°; Si2-C5-C13-O14 -90°, 0.096
3: C1-Si2-C5-N6 -68°; Si2-C5-N6-C7 -99°; C5-N6-C7-C8 175°; N6-C7-C8-C9 100°; Si2-C5-C13-O14 21°; hydrogen bond N23-H···O14 2.06 Å, 0.096
4: C1-Si2-C5-N6 93°; Si2-C5-N6-C7 -67°; C5-N6-C7-C8 -67°; N6-C7-C8-C9 135°; Si2-C5-C13-O14 -73°; hydrogen bond N23-H···O14 2.05 Å, 0.109
5: C1-Si2-C5-N6 86°; Si2-C5-N6-C7 -62°; C5-N6-C7-C8 -173°; N6-C7-C8-C9 20°; Si2-C5-C13-O14 -83°; hydrogen bond N23-H···O14 2.05 Å, 0.136